Bond strengths of CON1CCN(OC(C)=O)CC1, computed (isolated molecules, 298.15 K, ±0.5 kcal/mol)

bond: radicals formed | bond dissociation enthalpy (kcal/mol)
C-H: [CH2]C(=O)ON1CCN(OC)CC1 + [H] (hydrogen atom) | 97.6
C-H: CON1[CH]CN(OC(C)=O)CC1 + [H] (hydrogen atom) | 96.4
C-H: CON1C[CH]N(OC(C)=O)CC1 + [H] (hydrogen atom) | 96.1
C-H: [CH2]ON1CCN(OC(C)=O)CC1 + [H] (hydrogen atom) | 95.9
C-C: CON1CCN(O[C]=O)CC1 + [CH3] (methyl radical) | 91.5
C-O: CON1CCN([O])CC1 + C[C]=O (acetyl radical) | 66.0
N-O: C[O] (methoxy radical) + CC(=O)ON1CC[N]CC1 | 54.8
C-O: [CH3] (methyl radical) + CC(=O)ON1CCN([O])CC1 | 54.0
N-O: CON1CC[N]CC1 + CC([O])=O | 53.4